Geometry, computed (isolated molecules, Å, at the energy minimum):

14
C3H8OS2
C -0.24 0.48 1.00
H 1.90 -0.26 -1.95
H -1.55 1.61 -0.82
H -0.32 1.31 1.70
S 2.04 -1.81 -0.10
H -2.28 -0.12 1.26
C 1.26 -0.52 -1.11
C -1.62 0.15 0.44
H 0.19 -0.38 1.52
S 0.92 1.03 -0.26
O -2.20 1.26 -0.20
H 3.11 -1.08 0.25
H -1.55 -0.70 -0.23
H 0.35 -0.97 -1.49
SMILES: OCCSCS

23
C9H12OS
H 0.77 -1.72 0.90
C -2.58 1.71 0.91
C -2.07 -0.29 -0.34
H 3.29 0.93 -0.57
C 1.59 -0.02 -1.46
C 2.76 -0.02 -0.49
H -2.32 -0.99 -1.13
C -0.01 -1.65 0.14
H -3.22 2.56 1.10
H -1.17 2.24 2.44
H 0.88 0.76 -1.21
S 0.74 -1.62 -1.51
H -0.57 -2.58 0.16
H 3.20 -1.84 -0.94
C -2.90 0.80 -0.09
H -3.80 0.93 -0.67
H 2.40 -0.11 0.54
H 0.30 0.30 2.00
C -0.60 0.44 1.41
H 1.95 0.14 -2.48
C -1.42 1.53 1.66
O 3.70 -1.03 -0.78
C -0.91 -0.48 0.41
SMILES: OCCSCc1ccccc1

13
C3H6F2OS
O -0.51 -2.25 0.20
H -1.19 -1.58 0.30
H 0.41 1.09 -1.18
C 0.57 -1.68 -0.48
S 1.48 -0.39 0.41
C 0.59 1.10 -0.11
H 1.25 1.94 0.11
F -1.21 2.53 0.27
F -1.63 0.40 0.23
H 1.29 -2.48 -0.63
H 0.28 -1.27 -1.45
C -0.70 1.33 0.62
H -0.62 1.27 1.70
SMILES: OCSCC(F)F